Computed positions (Å) and forces (meV/Å, ±9), a distorted molecule. Atoms in the order of the SMILES, hydrogens last

**NC(=O)/C=C/C(=O)OC[N+](=O)[O-]**

Energy above the relaxed shape: 1355 meV

N1: at (1.644, 1.394, 3.487); force (-308, -1940, -294)
C2: at (1.145, 0.348, 2.824); force (-556, -5056, 2473)
O3: at (1.051, -0.862, 3.302); force (842, 4429, -1271)
C4: at (0.603, 0.631, 1.534); force (-343, 1157, -1343)
C5: at (0.098, -0.291, 0.760); force (-2794, -4144, -1089)
C6: at (-0.665, -0.050, -0.584); force (3645, 2694, 1860)
O7: at (-0.665, 1.107, -1.029); force (-1223, -3066, 40)
O8: at (-0.987, -1.224, -1.195); force (-216, 1737, 414)
C9: at (-1.529, -0.978, -2.443); force (323, -2792, -809)
N10: at (-0.418, -0.755, -3.504); force (-598, -1393, 5226)
O11: at (0.695, -0.775, -3.074); force (1849, 341, 170)
O12: at (-0.792, -0.712, -4.593); force (-1466, 611, -5034)
H13: at (1.592, 2.276, 3.128); force (-66, 2406, -1096)
H14: at (2.066, 1.260, 4.344); force (764, -353, 1845)
H15: at (0.549, 1.617, 1.146); force (210, 1063, -57)
H16: at (0.007, -1.361, 1.166); force (459, 1659, -717)
H17: at (-2.090, -1.906, -2.703); force (646, 862, -248)
H18: at (-2.136, -0.145, -2.479); force (-1168, 1786, -69)